Enthalpies of homolysis of Sc1cccc(NCc2ccccc2)c1, computed (gas phase, 298.15 K, ±0.03 eV)

bond	radicals formed	enthalpy of homolysis (eV)
C-N	[NH]c1cccc(S)c1 + benzyl radical, [CH2]c1ccccc1	2.679
S-H	[S]c1cccc(NCc2ccccc2)c1 + hydrogen atom, [H]	3.484
C-H	Sc1cccc(N[CH]c2ccccc2)c1 + hydrogen atom, [H]	3.619
C-S	sulfanyl radical, [SH] + [c]1cccc(NCc2ccccc2)c1	3.819
N-H	Sc1cccc([N]Cc2ccccc2)c1 + hydrogen atom, [H]	3.905
C-C	[CH2]Nc1cccc(S)c1 + phenyl radical, [c]1ccccc1	4.086
C-N	Sc1c[c]ccc1 + [NH]Cc1ccccc1	4.410
C-H	Sc1[c]c(NCc2ccccc2)ccc1 + hydrogen atom, [H]	4.875
C-H	Sc1cccc(NCc2[c]cccc2)c1 + hydrogen atom, [H]	4.876
C-H	Sc1c[c]cc(NCc2ccccc2)c1 + hydrogen atom, [H]	4.877
C-H	Sc1cccc(NCc2c[c]ccc2)c1 + hydrogen atom, [H]	4.881
C-H	Sc1cccc(NCc2cc[c]cc2)c1 + hydrogen atom, [H]	4.898
C-H	Sc1cc[c]c(NCc2ccccc2)c1 + hydrogen atom, [H]	4.932
C-H	Sc1[c]ccc(NCc2ccccc2)c1 + hydrogen atom, [H]	4.950